Bond lengths and angles (calculated, isolated molecules, atoms numbered as in the SMILES, hydrogens last)

NC(=O)[C@@H]1CC[C@@H](O[C@@H]2CC[C@@H](Cl)[C@@H](/C=N\c3ncc[nH]3)S2)NC1

bond: length (Å)
N1-C2: 1.360
C2=O3: 1.217
C2-C4: 1.514
C4-C5: 1.531
C5-C6: 1.526
C6-C7: 1.514
C7-O8: 1.412
O8-C9: 1.406
C9-C10: 1.510
C10-C11: 1.526
C11-C12: 1.521
C12-Cl13: 1.803
C12-C14: 1.523
C14-C15: 1.502
C15=N16: 1.279
N16-C17: 1.383
C17:N18: 1.322
N18:C19: 1.371
C19:C20: 1.370
C20:N21: 1.367
C14-S22: 1.823
C7-N23: 1.454
N23-C24: 1.459
C24-C4: 1.535
S22-C9: 1.835
N21:C17: 1.361

angle: value (degrees)
N1-C2-O3: 122.2
N1-C2-C4: 115.9
O3-C2-C4: 121.9
C2-C4-C5: 109.9
C2-C4-C24: 109.6
C5-C4-C24: 109.6
C4-C5-C6: 111.1
C5-C6-C7: 109.8
C6-C7-O8: 107.8
C6-C7-N23: 113.3
O8-C7-N23: 108.9
C7-O8-C9: 113.5
O8-C9-C10: 109.1
O8-C9-S22: 107.0

NC(=O)[C@@H]1CC[C@@H](O[C@H]2CC[C@H](Cl)[C@@H](/C=N\c3ncc[nH]3)S2)NC1

bond: length (Å)
N1-C2: 1.359
C2=O3: 1.217
C2-C4: 1.519
C4-C5: 1.545
C5-C6: 1.523
C6-C7: 1.532
C7-O8: 1.436
O8-C9: 1.412
C9-C10: 1.517
C10-C11: 1.523
C11-C12: 1.520
C12-Cl13: 1.794
C12-C14: 1.530
C14-C15: 1.511
C15=N16: 1.280
N16-C17: 1.384
C17:N18: 1.321
N18:C19: 1.373
C19:C20: 1.369
C20:N21: 1.369
C14-S22: 1.813
C7-N23: 1.441
N23-C24: 1.464
C24-C4: 1.536
S22-C9: 1.826
N21:C17: 1.360

angle: value (degrees)
N1-C2-O3: 123.0
N1-C2-C4: 114.6
O3-C2-C4: 122.4
C2-C4-C5: 109.2
C2-C4-C24: 113.0
C5-C4-C24: 109.5
C4-C5-C6: 110.6
C5-C6-C7: 110.8
C6-C7-O8: 111.3
C6-C7-N23: 110.2
O8-C7-N23: 107.8
C7-O8-C9: 115.6
O8-C9-C10: 107.2
O8-C9-S22: 114.4

NC(=O)[C@@H]1CC[C@@H](OCCSc2c[nH]nn2)N1

bond: length (Å)
N1-C2: 1.352
C2=O3: 1.218
C2-C4: 1.523
C4-C5: 1.550
C5-C6: 1.533
C6-C7: 1.515
C7-O8: 1.440
O8-C9: 1.410
C9-C10: 1.523
C10-S11: 1.806
S11-C12: 1.747
C12:C13: 1.376
C13:N14: 1.352
N14:N15: 1.330
N15:N16: 1.308
C7-N17: 1.432
N17-C4: 1.464
N16:C12: 1.363

angle: value (degrees)
N1-C2-O3: 124.0
N1-C2-C4: 114.9
O3-C2-C4: 121.1
C2-C4-C5: 110.7
C2-C4-N17: 112.9
C5-C4-N17: 104.2
C4-C5-C6: 104.4
C5-C6-C7: 102.1
C6-C7-O8: 105.6
C6-C7-N17: 102.4
O8-C7-N17: 115.6
C7-O8-C9: 115.5
O8-C9-C10: 112.9
C9-C10-S11: 111.9

NC(=O)[C@H]1CC[C@@H](S(N)(=O)=O)CC1

bond: length (Å)
N1-C2: 1.362
C2=O3: 1.216
C2-C4: 1.528
C4-C5: 1.533
C5-C6: 1.525
C6-C7: 1.528
C7-S8: 1.779
S8-N9: 1.649
S8=O10: 1.430
S8=O11: 1.431
C7-C12: 1.524
C12-C13: 1.528
C13-C4: 1.527

angle: value (degrees)
N1-C2-O3: 121.5
N1-C2-C4: 115.6
O3-C2-C4: 122.9
C2-C4-C5: 113.2
C2-C4-C13: 110.6
C5-C4-C13: 110.1
C4-C5-C6: 111.8
C5-C6-C7: 109.6
C6-C7-S8: 108.5
C6-C7-C12: 111.4
S8-C7-C12: 112.0
C7-S8-N9: 103.0
C7-S8-O10: 108.4
C7-S8-O11: 107.7

NC(=O)[C@H]1CC[C@H](S(N)(=O)=O)CC1

bond: length (Å)
N1-C2: 1.359
C2=O3: 1.217
C2-C4: 1.516
C4-C5: 1.530
C5-C6: 1.525
C6-C7: 1.527
C7-S8: 1.779
S8-N9: 1.649
S8=O10: 1.431
S8=O11: 1.430
C7-C12: 1.524
C12-C13: 1.525
C13-C4: 1.529

angle: value (degrees)
N1-C2-O3: 122.2
N1-C2-C4: 115.9
O3-C2-C4: 121.9
C2-C4-C5: 109.4
C2-C4-C13: 109.6
C5-C4-C13: 110.3
C4-C5-C6: 111.5
C5-C6-C7: 110.1
C6-C7-S8: 108.6
C6-C7-C12: 111.5
S8-C7-C12: 111.7
C7-S8-N9: 103.1
C7-S8-O10: 108.3
C7-S8-O11: 107.7

NC(=O)[C@@H]1CC[C@@H](S(N)(=O)=O)C[C@H]1N

bond: length (Å)
N1-C2: 1.352
C2=O3: 1.219
C2-C4: 1.536
C4-C5: 1.531
C5-C6: 1.522
C6-C7: 1.521
C7-S8: 1.779
S8-N9: 1.646
S8=O10: 1.430
S8=O11: 1.430
C7-C12: 1.524
C12-C13: 1.531
C13-N14: 1.468
C13-C4: 1.533

angle: value (degrees)
N1-C2-O3: 122.7
N1-C2-C4: 117.0
O3-C2-C4: 120.3
C2-C4-C5: 107.6
C2-C4-C13: 116.5
C5-C4-C13: 110.8
C4-C5-C6: 112.8
C5-C6-C7: 109.4
C6-C7-S8: 112.3
C6-C7-C12: 110.4
S8-C7-C12: 108.4
C7-S8-N9: 103.0
C7-S8-O10: 107.7
C7-S8-O11: 108.1